Geometry (calculated, gas phase, Å, at the energy minimum)

Nc1ccc(CC(=C=O)[N+](=O)[O-])cc1, C9H8N2O3

22
Nc1ccc(CC(=C=O)[N+](=O)[O-])cc1 C9H8N2O3
N 3.096 -0.201 -2.382
C 2.076 -0.245 -1.436
C 2.068 0.641 -0.356
C 1.083 0.556 0.616
C 0.083 -0.413 0.547
C -1.022 -0.454 1.570
C -2.136 0.463 1.162
C -2.135 1.192 0.043
O -2.107 1.809 -0.927
N -3.307 0.627 1.959
O -4.176 1.395 1.546
O -3.364 -0.011 3.001
C 0.096 -1.296 -0.531
C 1.078 -1.220 -1.509
H 3.540 0.696 -2.479
H 2.856 -0.594 -3.277
H 2.842 1.394 -0.278
H 1.094 1.253 1.445
H -1.417 -1.465 1.675
H -0.655 -0.149 2.551
H -0.670 -2.057 -0.607
H 1.077 -1.922 -2.332

Rotational constants (GHz): 1.801, 0.349, 0.326

NC(=O)/C=C/C=C/F, C5H6FNO

14
NC(=O)/C=C/C=C/F C5H6FNO
N -1.229 2.267 1.602
C -1.069 0.949 1.298
O -1.652 0.069 1.904
C -0.117 0.680 0.191
C 0.127 -0.581 -0.185
C 1.036 -0.951 -1.246
C 1.244 -2.231 -1.552
F 2.083 -2.587 -2.529
H -1.912 2.510 2.295
H -0.829 2.989 1.036
H 0.373 1.514 -0.297
H -0.394 -1.368 0.349
H 1.559 -0.183 -1.801
H 0.780 -3.076 -1.065

Rotational constants (GHz): 9.126, 0.680, 0.632

NC(=O)/C=C\C=C/F, C5H6FNO

14
NC(=O)/C=C\C=C/F C5H6FNO
N 1.284 1.735 -1.925
C 0.746 0.667 -1.275
O 0.747 -0.448 -1.771
C 0.176 1.001 0.054
C -0.408 0.128 0.893
C -0.595 -1.291 0.669
C -1.188 -2.082 1.563
F -1.651 -1.613 2.732
H 1.708 1.579 -2.821
H 1.319 2.647 -1.515
H 0.241 2.037 0.362
H -0.780 0.514 1.833
H -0.246 -1.732 -0.250
H -1.353 -3.142 1.451

Rotational constants (GHz): 7.027, 0.885, 0.786

C[S@@](=O)CO[SiH2]B(O)O, C2H9BO4SSi

18
C[S@@](=O)CO[SiH2]B(O)O C2H9BO4SSi
C -2.250 -0.975 -0.361
S -1.963 0.791 -0.374
O -1.257 1.109 0.907
C -0.659 0.790 -1.651
O 0.398 -0.029 -1.313
Si 1.734 0.466 -0.427
B 1.708 -0.308 1.449
O 2.877 -0.834 1.916
O 0.607 -0.330 2.230
H -2.928 -1.172 0.464
H -1.300 -1.483 -0.213
H -2.710 -1.264 -1.304
H -0.372 1.841 -1.742
H -1.130 0.454 -2.578
H 1.710 1.948 -0.444
H 2.902 0.007 -1.205
H 2.778 -1.152 2.819
H -0.146 0.141 1.825

Rotational constants (GHz): 1.869, 0.768, 0.633

c1cnc2c(c1)CCS2, C7H7NS

16
c1cnc2c(c1)CCS2 C7H7NS
C 1.684 0.151 1.632
C 0.926 -0.873 2.179
N -0.177 -1.375 1.604
C -0.518 -0.839 0.444
C 0.184 0.177 -0.220
C 1.309 0.685 0.398
C -0.387 0.509 -1.567
C -1.856 0.084 -1.520
S -1.939 -1.384 -0.442
H 2.553 0.519 2.157
H 1.204 -1.315 3.127
H 1.890 1.472 -0.064
H -0.289 1.565 -1.817
H 0.140 -0.068 -2.331
H -2.251 -0.176 -2.498
H -2.474 0.866 -1.080

Rotational constants (GHz): 2.955, 1.301, 0.923

CC(C)[C@@H](C)CCl, C6H13Cl

20
CC(C)[C@@H](C)CCl C6H13Cl
C -0.973 -0.797 -1.469
C -0.645 -0.426 -0.027
C -1.855 0.248 0.615
C 0.601 0.466 0.070
C 1.006 0.755 1.512
C 1.788 -0.074 -0.714
Cl 2.296 -1.703 -0.161
H -1.910 -1.350 -1.514
H -1.089 0.100 -2.082
H -0.202 -1.423 -1.917
H -0.432 -1.347 0.523
H -2.072 1.197 0.120
H -1.707 0.445 1.674
H -2.736 -0.386 0.517
H 0.359 1.418 -0.421
H 0.233 1.305 2.042
H 1.195 -0.175 2.048
H 1.918 1.351 1.543
H 2.655 0.568 -0.587
H 1.570 -0.171 -1.772

Rotational constants (GHz): 2.952, 1.423, 1.144